Reaction thermochemistry, calculated (gas phase, 298.15 K, ±0.02 eV)

{"reaction": "CNC1CNC(Cl)OC1N + Cl (hydrogen chloride) = CNC1CNCOC1N + ClCl (chlorine)", "delta_h_ev": 1.658}
{"reaction": "NC1OCNCC1NCCl + Cl (hydrogen chloride) = CNC1CNCOC1N + ClCl (chlorine)", "delta_h_ev": 1.452}
{"reaction": "ClCNC1CNCS1 + Cl (hydrogen chloride) = CNC1CNCS1 + ClCl (chlorine)", "delta_h_ev": 1.357}
{"reaction": "CNC1CNC(Cl)S1 + Cl (hydrogen chloride) = CNC1CNCS1 + ClCl (chlorine)", "delta_h_ev": 1.425}
{"reaction": "CNC1CNCS1=O + O (water) = CNC1CNCS1 + OO (hydrogen peroxide)", "delta_h_ev": 2.235}